Calculated conformers (gas phase, atoms numbered as in the SMILES, hydrogens last, ±0.4 kJ/mol)

CC(=O)CCOC(=S)C[Si](C)(C)C:

conformer	shape	ΔE (kJ/mol)
1	C1-C2-C4-C5 -163°; C2-C4-C5-O6 69°; C4-C5-O6-C7 -172°; C5-O6-C7-S8 -2°; O6-C7-C9-Si10 -75°	0.0
2	C1-C2-C4-C5 -127°; C2-C4-C5-O6 64°; C4-C5-O6-C7 -179°; C5-O6-C7-S8 -2°; O6-C7-C9-Si10 -88°	0.7
3	C1-C2-C4-C5 -179°; C2-C4-C5-O6 -176°; C4-C5-O6-C7 -84°; C5-O6-C7-S8 0°; O6-C7-C9-Si10 -93°	2.4
4	C1-C2-C4-C5 -161°; C2-C4-C5-O6 70°; C4-C5-O6-C7 180°; C5-O6-C7-S8 -1°; O6-C7-C9-Si10 91°	3.1
5	C1-C2-C4-C5 -161°; C2-C4-C5-O6 70°; C4-C5-O6-C7 85°; C5-O6-C7-S8 -1°; O6-C7-C9-Si10 -90°	3.2

CC(=O)CCOC(=S)Cc1ccc(C#N)cc1:

conformer	shape	ΔE (kJ/mol)
1	C1-C2-C4-C5 157°; C2-C4-C5-O6 -62°; C4-C5-O6-C7 -79°; C5-O6-C7-S8 -9°; O6-C7-C9-C10 -73°	0.0
2	C1-C2-C4-C5 -50°; C2-C4-C5-O6 -55°; C4-C5-O6-C7 164°; C5-O6-C7-S8 7°; O6-C7-C9-C10 69°	3.9
3	C1-C2-C4-C5 -173°; C2-C4-C5-O6 67°; C4-C5-O6-C7 179°; C5-O6-C7-S8 -6°; O6-C7-C9-C10 -91°	6.3
4	C1-C2-C4-C5 -176°; C2-C4-C5-O6 -175°; C4-C5-O6-C7 -82°; C5-O6-C7-S8 -3°; O6-C7-C9-C10 -78°	7.8
5	C1-C2-C4-C5 174°; C2-C4-C5-O6 175°; C4-C5-O6-C7 84°; C5-O6-C7-S8 -3°; O6-C7-C9-C10 -80°	10.2

CC(=O)CCOC(=S)Cc1ccc(Cl)cc1:

conformer	shape	ΔE (kJ/mol)
1	C1-C2-C4-C5 156°; C2-C4-C5-O6 -63°; C4-C5-O6-C7 -79°; C5-O6-C7-S8 -10°; O6-C7-C9-C10 -74°	0.0
2	C1-C2-C4-C5 -168°; C2-C4-C5-O6 66°; C4-C5-O6-C7 178°; C5-O6-C7-S8 -5°; O6-C7-C9-C10 -90°	8.3
3	C1-C2-C4-C5 -178°; C2-C4-C5-O6 -175°; C4-C5-O6-C7 -82°; C5-O6-C7-S8 -2°; O6-C7-C9-C10 -79°	8.3
4	C1-C2-C4-C5 -165°; C2-C4-C5-O6 70°; C4-C5-O6-C7 178°; C5-O6-C7-S8 0°; O6-C7-C9-C10 73°	8.9